Reaction enthalpies from bond strengths (computed, isolated molecules, 298.15 K, bond dissociation enthalpies in kcal/mol, machine-learned potential, ±0.6 kcal/mol)

CN(C)N1CC(C(N)=O)CC1=O + methane, C → CC1CC(=O)N(N(C)C)C1 + formamide, NC=O: ΔH 7.5 kcal/mol
  broken: C-C in CN(C)N1CC(C(N)=O)CC1=O 84.7, C-H in methane, C 104.7
  formed: C-C in CC1CC(=O)N(N(C)C)C1 88.1, C-H in formamide, NC=O 93.8

CN(C)N1CC(C2CC2)CC1=O + water, O → hydroxycyclopropane, OC1CC1 + CN(C)N1CCCC1=O: ΔH 15.0 kcal/mol
  broken: C-C in CN(C)N1CC(C2CC2)CC1=O 97.1, O-H in water, O 118.6
  formed: C-O in hydroxycyclopropane, OC1CC1 102.7, C-H in CN(C)N1CCCC1=O 98.0

CN(C)N1CC(C=O)CC1=O + hydrogen peroxide, OO → formic acid, O=CO + CN(C)N1CC(O)CC1=O: ΔH -72.0 kcal/mol
  broken: C-C in CN(C)N1CC(C=O)CC1=O 80.7, O-O in hydrogen peroxide, OO 50.1
  formed: C-O in formic acid, O=CO 109.2, C-O in CN(C)N1CC(O)CC1=O 93.6